## Isomers (computed, gas phase, 298.15 K)

### C8H17NO (±0.2 kcal/mol)

isomer	ΔH relative to the lowest isomer listed (kcal/mol)
COC[C@H]1CC[C@@H](CN)C1	0.0
COC[C@H]1CC[C@H](CN)C1	0.0

### C9H14NO3P (±0.6 kcal/mol)

isomer	ΔH relative to the lowest isomer listed (kcal/mol)
COP(OC)OCc1ccc(N)cc1	38.6
CO[P@](C)(=O)OCc1ccc(N)cc1	0.0
COP(=O)(Cc1ccc(N)cc1)OC	4.2
CC(=O)C[C@H]1C(=O)NC(=O)[C@@H]1P(C)C	35.1

### C6H11NO3 (±0.5 kcal/mol)

isomer	ΔH relative to the lowest isomer listed (kcal/mol)
CCCNC(=O)CC(=O)O	1.9
CCCC(=O)OC(=O)CN	18.1
CCC(=O)NCCC(=O)O	0.0
CCNC(=O)COC(C)=O	10.9
CC(=O)O[C@H](C)CC(N)=O	1.2

### C19H21ClO2 (±0.3 kcal/mol)

isomer	ΔH relative to the lowest isomer listed (kcal/mol)
C#C[C@H]1CO[C@H](Cl)[C@@H]2C[C@@H](C(=O)Cc3ccccc3)C[C@H]2C1	3.0
C#C[C@H]1CO[C@@H](Cl)[C@H]2C[C@H](C(=O)Cc3ccccc3)C[C@H]2C1	2.5
C#C[C@H]1CO[C@H](Cl)[C@H]2C[C@@H](C(=O)Cc3ccccc3)C[C@@H]2C1	0.3
C#C[C@H]1CO[C@H](Cl)[C@H]2C[C@H](C(=O)Cc3ccccc3)C[C@@H]2C1	0.0